**Enthalpies of homolysis (computed, gas phase, 298.15 K, machine-learned potential, ±1.9 kJ/mol)**

CN(C)CC#CCF:

bond: radicals formed, enthalpy of homolysis (kJ/mol)
- C-N: C[N]C + [CH2]C#CCF, 284
- C-H: CN(C)[CH]C#CCF + [H], 335
- C-N: [CH3] + C[N]CC#CCF, 337
- C-H: CN(C)CC#C[CH]F + [H], 372
- C-H: [CH2]N(C)CC#CCF + [H], 391
- C-F: [CH2]C#CCN(C)C + [F], 409
- C-C: [CH2]N(C)C + [C]#CCF, 489
- C-C: [C]#CCN(C)C + [CH2]F, 511

CCS(=O)(=O)NCBr:

- C-Br: [CH2]NS(=O)(=O)CC + [Br], 282
- N-S: CC[S](=O)=O + [NH]CBr, 316
- C-S: [CH2]C + O=[S](=O)NCBr, 319
- C-N: CCS([NH])(=O)=O + [CH2]Br, 374
- C-C: [CH3] + [CH2]S(=O)(=O)NCBr, 390
- C-H: CCS(=O)(=O)N[CH]Br + [H], 406
- C-H: C[CH]S(=O)(=O)NCBr + [H], 417
- C-H: [CH2]CS(=O)(=O)NCBr + [H], 424
- N-H: CCS(=O)(=O)[N]CBr + [H], 439